# Computed conformers (gas phase, atoms numbered as in the SMILES, hydrogens last, ±0.4 kJ/mol)

## CCOC1(F)CCC1

conformer: shape | ΔE (kJ/mol)
1: C1-C2-O3-C4 170°; C2-O3-C4-F5 65° | 0.00
2: C1-C2-O3-C4 -167°; C2-O3-C4-F5 -59° | 0.09
3: C1-C2-O3-C4 110°; C2-O3-C4-F5 -61° | 3.35
4: C1-C2-O3-C4 62°; C2-O3-C4-F5 45° | 11.06
5: C1-C2-O3-C4 168°; C2-O3-C4-F5 167° | 18.66

## C#C/C=C\C(=O)CO

1: C3-C4-C5-O6 179°; C4-C5-C7-O8 -180°; C5-C7-O8-H14 0°; hydrogen bond O8-H···O6 1.98 Å | 0.00
2: C3-C4-C5-O6 1°; C4-C5-C7-O8 -180°; C5-C7-O8-H14 0°; hydrogen bond O8-H···O6 2.02 Å | 5.71
3: C3-C4-C5-O6 156°; C4-C5-C7-O8 -50°; C5-C7-O8-H14 87° | 16.99

## CSc1c(Cl)ccc(N)c1C

1: C1-S2-C3-C4 -75°; C7-C8-N9-H17 -21° | 0.00
2: C1-S2-C3-C4 75°; C7-C8-N9-H17 -22° | 0.69

## C#C[C@]1(C)CC[C@H](COc2ccccn2)C1

1: C6-C7-C8-O9 176°; C7-C8-O9-C10 178°; C8-O9-C10-C11 -179° | 0.00
2: C6-C7-C8-O9 61°; C7-C8-O9-C10 180°; C8-O9-C10-C11 179° | 0.90
3: C6-C7-C8-O9 55°; C7-C8-O9-C10 80°; C8-O9-C10-C11 -178° | 1.44
4: C6-C7-C8-O9 66°; C7-C8-O9-C10 -180°; C8-O9-C10-C11 -179° | 2.26
5: C6-C7-C8-O9 -179°; C7-C8-O9-C10 -180°; C8-O9-C10-C11 180° | 2.39